Enthalpies of isomers of C8H11NO4 (calculated, gas phase, 298.15 K, ±0.01 eV)

| isomer | ΔH relative to the lowest isomer listed (eV) |
| --- | --- |
| C=CO[C@@H](/C=C/CC(C)=O)[N+](=O)[O-] | 0.000 |
| C=CO[C@@H](/C=C\CC(C)=O)[N+](=O)[O-] | 0.065 |